Electron affinities of radicals, calculated (gas phase, 298.15 K, ±1.9 kJ/mol)

radical: anion, electron affinity (kJ/mol)
- COC([O])(F)CSC: COC([O-])(F)CSC, 338.2
- C=CC1=N[N]C(C(=O)OC)=C1: C=Cc1cc(C(=O)OC)[n-]n1, 320.0
- COC1=N[N]C(Cl)=C1: COc1cc(Cl)[n-]n1, 279.0